Stick-man of single atoms of S and Zn, Zn9S10, computed:

Start (Å):
S 2.47 0.16 0.02
Zn 1.24 2.21 -0.06
S -1.29 2.08 -0.02
Zn -2.61 -0.07 -0.01
S -1.26 -2.25 -0.07
Zn 1.24 -2.19 0.01
S 0.07 -5.09 -0.00
Zn 0.01 -7.47 0.11
S 0.02 -10.04 -0.04
Zn -5.91 -3.77 0.00
S -3.45 -4.28 -0.03
Zn 3.60 -3.79 0.01
S 5.87 -3.00 0.00
Zn -4.09 -16.92 0.14
S -2.92 -14.99 0.01
Zn -1.79 -12.97 0.08
S 1.73 -13.01 -0.02
Zn 2.92 -14.93 -0.04
S 4.20 -16.96 -0.07

Relaxed: Zn9S10
Energy released: 654 kcal/mol, ±2%